Proton affinities, computed (gas phase, 298.15 K, ±3 kJ/mol)

**CN(C)C#CC1CN1C**

{"ion_formed": "CN(C)C#CC1C[NH+]1C", "atom": "N", "proton_affinity_kj_per_mol": 972.0}
{"ion_formed": "CN1CC1C#C[NH+](C)C", "atom": "N", "proton_affinity_kj_per_mol": 892.2}

**CN(C)C#Cc1cnnc(C(=O)NC(F)F)c1**

{"ion_formed": "CN(C)C#Cc1cn[nH+]c(C(=O)NC(F)F)c1", "atom": "N", "proton_affinity_kj_per_mol": 938.5}
{"ion_formed": "CN(C)C#Cc1c[nH+]nc(C(=O)NC(F)F)c1", "atom": "N", "proton_affinity_kj_per_mol": 932.3}
{"ion_formed": "CN(C)C#Cc1cnnc(C(=[OH+])NC(F)F)c1", "atom": "O", "proton_affinity_kj_per_mol": 862.7}
{"ion_formed": "C[NH+](C)C#Cc1cnnc(C(=O)NC(F)F)c1", "atom": "N", "proton_affinity_kj_per_mol": 830.1}

**CN(C)C(=NO)N(O)c1oc(C(F)(F)Cl)cc1F**

{"ion_formed": "CN(C)C(=[NH+]O)N(O)c1oc(C(F)(F)Cl)cc1F", "atom": "N", "proton_affinity_kj_per_mol": 946.5}
{"ion_formed": "CN(C)C(=N[OH2+])N(O)c1oc(C(F)(F)Cl)cc1F", "atom": "O", "proton_affinity_kj_per_mol": 828.6}

**CN(C)C(=NO)c1cnoc1CN**

{"ion_formed": "CN(C)C(=[NH+]O)c1cnoc1CN", "atom": "N", "proton_affinity_kj_per_mol": 971.1}
{"ion_formed": "CN(C)C(=NO)c1cnoc1C[NH3+]", "atom": "N", "proton_affinity_kj_per_mol": 943.8}
{"ion_formed": "CN(C)C(=NO)c1c[nH+]oc1CN", "atom": "N", "proton_affinity_kj_per_mol": 878.4}

**CN(C)C(=Nc1ccc(O)cc1)c1ccc(S(N)(=O)=O)cc1**

{"ion_formed": "CN(C)C(=[NH+]c1ccc(O)cc1)c1ccc(S(N)(=O)=O)cc1", "atom": "N", "proton_affinity_kj_per_mol": 1003.0}
{"ion_formed": "CN(C)C(=Nc1ccc([OH2+])cc1)c1ccc(S(N)(=O)=O)cc1", "atom": "O", "proton_affinity_kj_per_mol": 857.8}
{"ion_formed": "CN(C)C(=Nc1ccc(O)cc1)c1ccc(S(N)(=O)=[OH+])cc1", "atom": "O", "proton_affinity_kj_per_mol": 837.3}

**CN(C)C(=Nc1cocn1)N1CCCC(S)CC1**

{"ion_formed": "CN(C)C(=[NH+]c1cocn1)N1CCCC(S)CC1", "atom": "N", "proton_affinity_kj_per_mol": 1021.4}
{"ion_formed": "CN(C)C(=Nc1coc[nH+]1)N1CCCC(S)CC1", "atom": "N", "proton_affinity_kj_per_mol": 964.0}
{"ion_formed": "CN(C)C(=Nc1cocn1)N1CCCC([SH2+])CC1", "atom": "S", "proton_affinity_kj_per_mol": 820.0}

**CN(C)C(=O)C12COCNC1(OC(F)(F)F)CC(Cl)C2**

{"ion_formed": "CN(C)C(=[OH+])C12COCNC1(OC(F)(F)F)CC(Cl)C2", "atom": "O", "proton_affinity_kj_per_mol": 949.2}
{"ion_formed": "CN(C)C(=O)C12COC[NH2+]C1(OC(F)(F)F)CC(Cl)C2", "atom": "N", "proton_affinity_kj_per_mol": 945.0}